Conformers (calculated, isolated molecules, atoms numbered as in the SMILES, hydrogens last, ±0.1 kcal/mol)

CC(C)C[C@H](O)[C@@H](O)c1ccc(Cl)cc1:

| conformer | shape | relative energy (kcal/mol) |
| --- | --- | --- |
| 1 | C1-C2-C4-C5 177°; C2-C4-C5-O6 -55°; C4-C5-O6-H26 -169°; C4-C5-C7-O8 175°; C5-C7-O8-H28 -175°; hydrogen bond O6-H···O8 2.16 Å | 0.00 |
| 2 | C1-C2-C4-C5 178°; C2-C4-C5-O6 -59°; C4-C5-O6-H26 67°; C4-C5-C7-O8 177°; C5-C7-O8-H28 -43°; hydrogen bond O8-H···O6 2.12 Å | 0.88 |
| 3 | C1-C2-C4-C5 -57°; C2-C4-C5-O6 -56°; C4-C5-O6-H26 172°; C4-C5-C7-O8 65°; C5-C7-O8-H28 34°; hydrogen bond O8-H···O6 2.19 Å | 1.12 |
| 4 | C1-C2-C4-C5 -174°; C2-C4-C5-O6 -153°; C4-C5-O6-H26 -170°; C4-C5-C7-O8 176°; C5-C7-O8-H28 -177°; hydrogen bond O6-H···O8 2.17 Å | 1.52 |
| 5 | C1-C2-C4-C5 -177°; C2-C4-C5-O6 -84°; C4-C5-O6-H26 -169°; C4-C5-C7-O8 173°; C5-C7-O8-H28 -177°; hydrogen bond O6-H···O8 2.12 Å | 1.53 |

CC(C)C[C@H](O)[C@H](O)c1ccc(N)cc1:

| conformer | shape | relative energy (kcal/mol) |
| --- | --- | --- |
| 1 | C1-C2-C4-C5 175°; C2-C4-C5-O6 -61°; C4-C5-O6-H26 -174°; C4-C5-C7-O8 176°; C5-C7-O8-H28 -166°; hydrogen bond O6-H···O8 2.20 Å | 0.00 |
| 2 | C1-C2-C4-C5 -62°; C2-C4-C5-O6 -60°; C4-C5-O6-H26 -178°; C4-C5-C7-O8 -63°; C5-C7-O8-H28 -172° | 0.48 |
| 3 | C1-C2-C4-C5 -179°; C2-C4-C5-O6 -180°; C4-C5-O6-H26 -175°; C4-C5-C7-O8 173°; C5-C7-O8-H28 -164°; hydrogen bond O6-H···O8 2.17 Å | 0.58 |
| 4 | C1-C2-C4-C5 -62°; C2-C4-C5-O6 -59°; C4-C5-O6-H26 168°; C4-C5-C7-O8 63°; C5-C7-O8-H28 40°; hydrogen bond O8-H···O6 2.23 Å | 0.92 |
| 5 | C1-C2-C4-C5 -174°; C2-C4-C5-O6 -81°; C4-C5-O6-H26 -173°; C4-C5-C7-O8 175°; C5-C7-O8-H28 -163°; hydrogen bond O6-H···O8 2.17 Å | 1.13 |